Molecules relaxed and distorted: calculated positions (nm); atoms in the order of the SMILES, hydrogens last

CO[C@H]1CCC[C@H]1C(=O)N=[N+]=[N-]

Relaxed:
23
positions
C -0.2330 0.0969 -0.0434
O -0.1254 0.0208 0.0067
C -0.0024 0.0502 -0.0571
C 0.0612 0.1775 -0.0028
C 0.1074 0.1368 0.1374
C 0.1491 -0.0113 0.1248
C 0.0969 -0.0577 -0.0122
C 0.0333 -0.1939 -0.0123
O 0.0197 -0.2666 0.0824
N -0.0092 -0.2288 -0.1446
N -0.0664 -0.3398 -0.1470
N -0.1191 -0.4384 -0.1578
H -0.2435 0.0829 -0.1514
H -0.3229 0.0615 0.0062
H -0.2206 0.2035 -0.0228
H -0.0167 0.0509 -0.1656
H 0.1465 0.2034 -0.0659
H -0.0071 0.2623 -0.0033
H 0.0243 0.1460 0.2071
H 0.1883 0.1998 0.1741
H 0.2571 -0.0234 0.1302
H 0.1056 -0.0721 0.2036
H 0.1772 -0.0604 -0.0861

34.9 kJ/mol higher:
23
positions
C -0.2330 0.0969 -0.0434
O -0.1254 0.0208 0.0067
C -0.0024 0.0502 -0.0571
C 0.0612 0.1775 -0.0028
C 0.1074 0.1368 0.1374
C 0.1491 -0.0113 0.1248
C 0.0969 -0.0577 -0.0122
C 0.0333 -0.1939 -0.0123
O 0.0197 -0.2666 0.0824
N -0.0137 -0.2377 -0.1448
N -0.0664 -0.3398 -0.1470
N -0.1191 -0.4384 -0.1578
H -0.2435 0.0829 -0.1514
H -0.3229 0.0615 0.0062
H -0.2206 0.2035 -0.0228
H -0.0167 0.0509 -0.1656
H 0.1465 0.2034 -0.0659
H -0.0071 0.2623 -0.0033
H 0.0243 0.1460 0.2071
H 0.1883 0.1998 0.1741
H 0.2571 -0.0234 0.1302
H 0.1056 -0.0721 0.2036
H 0.1772 -0.0604 -0.0861

CP(C)/C(O)=C\C(=O)CCl

Relaxed:
20
positions
C 0.1965 0.0679 0.0485
P 0.0233 0.1124 0.0909
C 0.0374 0.0950 0.2745
C -0.0630 -0.0464 0.0538
O -0.1073 -0.1236 0.1557
C -0.0946 -0.0881 -0.0711
C -0.0621 -0.0094 -0.1882
O 0.0073 0.0913 -0.1853
C -0.1237 -0.0507 -0.3208
Cl -0.0996 -0.2239 -0.3549
H 0.2252 -0.0285 0.0904
H 0.2614 0.1453 0.0896
H 0.2077 0.0665 -0.0594
H 0.0985 0.1785 0.3087
H -0.0599 0.1057 0.3227
H 0.0865 0.0033 0.3083
H -0.0757 -0.0880 0.2391
H -0.1497 -0.1805 -0.0828
H -0.2310 -0.0330 -0.3192
H -0.0772 0.0064 -0.4002

31.9 kJ/mol higher:
20
positions
C 0.1965 0.0679 0.0485
P 0.0371 0.1088 0.0875
C 0.0374 0.0950 0.2745
C -0.0630 -0.0464 0.0538
O -0.1073 -0.1236 0.1557
C -0.0946 -0.0881 -0.0711
C -0.0621 -0.0094 -0.1882
O 0.0073 0.0913 -0.1853
C -0.1237 -0.0507 -0.3208
Cl -0.0996 -0.2239 -0.3549
H 0.2252 -0.0285 0.0904
H 0.2614 0.1453 0.0896
H 0.2077 0.0665 -0.0594
H 0.0985 0.1785 0.3087
H -0.0599 0.1057 0.3227
H 0.0865 0.0033 0.3083
H -0.0757 -0.0880 0.2391
H -0.1497 -0.1805 -0.0828
H -0.2310 -0.0330 -0.3192
H -0.0772 0.0064 -0.4002

N#CC[C@H]1C=CCC[C@@H]1[C@H]1CO1

410.4 kJ/mol higher:
25
positions
N 0.1978 -0.2936 0.2638
C 0.1445 -0.1985 0.2352
C 0.0797 -0.0653 0.1949
C 0.0469 -0.0857 0.0316
C -0.0606 -0.1903 0.0207
C -0.1662 -0.1701 -0.0633
C -0.1960 -0.0381 -0.1440
C -0.0728 0.0519 -0.1575
C -0.0018 0.0565 -0.0045
C 0.1142 0.1464 -0.0376
C 0.0909 0.3023 -0.0039
O 0.1491 0.2154 0.0923
H -0.0205 -0.0397 0.2399
H 0.1582 0.0129 0.1962
H 0.1329 -0.1014 -0.0172
H -0.0363 -0.2762 0.0687
H -0.2325 -0.2660 -0.0584
H -0.2287 -0.0819 -0.2451
H -0.2797 0.0049 -0.1010
H -0.0037 -0.0109 -0.2230
H -0.0944 0.1293 -0.1986
H -0.0652 0.1013 0.0450
H 0.1928 0.1249 -0.0952
H 0.1532 0.3729 -0.0523
H -0.0091 0.3421 0.0148

Relaxed:
25
positions
N 0.1927 -0.2923 0.2692
C 0.1462 -0.1928 0.2328
C 0.0871 -0.0688 0.1830
C 0.0469 -0.0803 0.0349
C -0.0569 -0.1879 0.0170
C -0.1652 -0.1745 -0.0596
C -0.1931 -0.0524 -0.1422
C -0.0694 0.0357 -0.1542
C -0.0025 0.0545 -0.0182
C 0.1089 0.1546 -0.0291
C 0.0853 0.2975 -0.0101
O 0.1500 0.2202 0.0915
H -0.0008 -0.0457 0.2432
H 0.1584 0.0122 0.1974
H 0.1368 -0.1086 -0.0212
H -0.0412 -0.2800 0.0718
H -0.2369 -0.2555 -0.0641
H -0.2278 -0.0823 -0.2413
H -0.2751 0.0043 -0.0971
H 0.0020 -0.0113 -0.2225
H -0.0956 0.1327 -0.1966
H -0.0765 0.0946 0.0521
H 0.1921 0.1254 -0.0927
H 0.1488 0.3698 -0.0596
H -0.0146 0.3310 0.0153

C=CCC/C(=N/CCO)OC

Relaxed:
26
positions
C -0.2608 0.1840 -0.2806
C -0.2096 0.0697 -0.2353
C -0.1446 0.0535 -0.1016
C 0.0015 0.0077 -0.1151
C 0.0656 -0.0084 0.0196
N 0.0694 -0.1217 0.0757
C 0.1257 -0.1305 0.2099
C 0.1325 -0.2769 0.2476
O 0.0052 -0.3375 0.2373
O 0.1113 0.1018 0.0854
C 0.1309 0.2229 0.0132
H -0.2595 0.2738 -0.2203
H -0.3062 0.1905 -0.3784
H -0.2127 -0.0186 -0.2982
H -0.1975 -0.0219 -0.0429
H -0.1507 0.1473 -0.0461
H 0.0046 -0.0896 -0.1634
H 0.0564 0.0780 -0.1777
H 0.0613 -0.0773 0.2803
H 0.2249 -0.0846 0.2144
H 0.1650 -0.2885 0.3508
H 0.2046 -0.3277 0.1828
H -0.0284 -0.3108 0.1510
H 0.0385 0.2587 -0.0320
H 0.1651 0.2951 0.0866
H 0.2071 0.2109 -0.0637

121.6 kJ/mol higher:
26
positions
C -0.2608 0.1840 -0.2806
C -0.2089 0.0875 -0.2226
C -0.1446 0.0535 -0.1016
C 0.0015 0.0077 -0.1151
C 0.0656 -0.0084 0.0196
N 0.0694 -0.1217 0.0757
C 0.1257 -0.1305 0.2099
C 0.1325 -0.2769 0.2476
O 0.0052 -0.3375 0.2373
O 0.1113 0.1018 0.0854
C 0.1309 0.2229 0.0132
H -0.2595 0.2738 -0.2203
H -0.3062 0.1905 -0.3784
H -0.2127 -0.0186 -0.2982
H -0.1975 -0.0219 -0.0429
H -0.1507 0.1473 -0.0461
H 0.0046 -0.0896 -0.1634
H 0.0564 0.0780 -0.1777
H 0.0613 -0.0773 0.2803
H 0.2249 -0.0846 0.2144
H 0.1650 -0.2885 0.3508
H 0.2046 -0.3277 0.1828
H -0.0284 -0.3108 0.1510
H 0.0385 0.2587 -0.0320
H 0.1651 0.2951 0.0866
H 0.2071 0.2109 -0.0637

C[S@](=O)[C@@H]1C(=O)OC[C@@H]1c1ccco1

341.7 kJ/mol higher:
24
positions
C 0.1300 0.0519 -0.3004
S 0.1170 0.0252 -0.1156
O 0.2409 -0.0517 -0.0770
C -0.0127 -0.0720 -0.1054
C -0.1437 -0.0097 -0.1434
O -0.1707 0.0691 -0.2306
O -0.2433 -0.0592 -0.0513
C -0.1921 -0.1428 0.0396
C -0.0319 -0.1066 0.0464
C -0.0160 -0.0225 0.1567
C 0.0999 0.0089 0.2308
C 0.0769 0.1436 0.2933
C -0.0442 0.1905 0.2311
O -0.0826 0.1101 0.1441
H 0.2169 0.1060 -0.3160
H 0.0369 0.0877 -0.3340
H 0.1458 -0.0555 -0.3423
H 0.0044 -0.1500 -0.1615
H -0.2012 -0.2312 -0.0049
H -0.2371 -0.1350 0.1374
H 0.0268 -0.1996 0.0691
H 0.1804 -0.0631 0.2505
H 0.1390 0.1869 0.3634
H -0.0760 0.2870 0.2502

Relaxed:
24
positions
C 0.1318 0.0461 -0.2988
S 0.1327 0.0394 -0.1198
O 0.2460 -0.0479 -0.0810
C -0.0135 -0.0672 -0.1024
C -0.1471 -0.0052 -0.1403
O -0.1708 0.0720 -0.2285
O -0.2421 -0.0535 -0.0577
C -0.1851 -0.1432 0.0390
C -0.0351 -0.1112 0.0431
C -0.0019 -0.0046 0.1413
C 0.0978 0.0100 0.2320
C 0.0786 0.1387 0.2921
C -0.0308 0.1920 0.2329
O -0.0818 0.1060 0.1404
H 0.2177 0.1064 -0.3273
H 0.0389 0.0918 -0.3321
H 0.1430 -0.0552 -0.3370
H 0.0043 -0.1540 -0.1666
H -0.2033 -0.2454 0.0062
H -0.2351 -0.1250 0.1336
H 0.0243 -0.1990 0.0669
H 0.1765 -0.0607 0.2509
H 0.1386 0.1849 0.3685
H -0.0833 0.2849 0.2443

CC(C)[C@H]1N[C@@H]1O

739.2 kJ/mol higher:
18
positions
C -0.1527 0.0820 -0.1093
C -0.0461 0.0493 -0.0019
C -0.1259 0.0230 0.1467
C 0.0122 -0.0620 -0.0482
N 0.1551 -0.0386 -0.1096
C 0.1727 -0.0739 0.0250
O 0.2411 -0.1881 0.0591
H -0.2003 0.0068 -0.1156
H -0.1095 0.0990 -0.2130
H -0.1956 0.1768 -0.0808
H 0.0115 0.1638 0.0409
H -0.2130 -0.0520 0.1291
H -0.1886 0.1234 0.1496
H -0.0762 0.0017 0.2444
H 0.0136 -0.1542 -0.0141
H 0.1515 0.0359 -0.1356
H 0.2157 0.0136 0.0750
H 0.2433 -0.2325 -0.0288

Relaxed:
18
positions
C -0.1385 0.0885 -0.1100
C -0.0477 0.0580 0.0087
C -0.1289 0.0340 0.1354
C 0.0395 -0.0611 -0.0202
N 0.1549 -0.0476 -0.1127
C 0.1782 -0.0680 0.0289
O 0.2401 -0.1871 0.0638
H -0.2076 0.0057 -0.1264
H -0.0810 0.1026 -0.2015
H -0.1973 0.1784 -0.0921
H 0.0184 0.1439 0.0252
H -0.1940 -0.0526 0.1227
H -0.1919 0.1199 0.1583
H -0.0641 0.0150 0.2209
H -0.0126 -0.1554 -0.0328
H 0.1689 0.0494 -0.1386
H 0.2157 0.0147 0.0880
H 0.2478 -0.2379 -0.0175